Calculated isomers (gas phase, 298.15 K)

C6H8N2O3S2 (±0.6 kcal/mol):

isomer	enthalpy above the lowest of these (kcal/mol)
Cc1c(S(N)(=O)=O)csc1C(N)=O	0.0
CC(=O)Nc1scnc1S(C)(=O)=O	7.3
CC(=O)Nc1csc(S(C)(=O)=O)n1	9.4

C12H13BrO (±0.2 kcal/mol):

isomer	enthalpy above the lowest of these (kcal/mol)
Cc1ccc([C@H]2CC[C@@H](Br)C2=O)cc1	0.0
Cc1ccc([C@H]2CC[C@H](Br)C2=O)cc1	1.1

C6H5NO3 (±0.2 kcal/mol):

isomer	enthalpy above the lowest of these (kcal/mol)
N#C[C@H]1C[C@H](C=O)OC1=O	0.0
N#C[C@H]1C[C@@H](C=O)OC1=O	0.3

C15H22Br2O3 (±0.3 kcal/mol):

isomer	enthalpy above the lowest of these (kcal/mol)
C[C@H]1C[C@H](OC(=O)[C@@H]2C[C@@](C)(C=O)CC[C@H]2Br)C[C@@H]1Br	0.0
C[C@H]1C[C@H](OC(=O)[C@H]2C[C@](C)(C=O)CC[C@@H]2Br)C[C@@H]1Br	0.1
C[C@H]1C[C@H](OC(=O)[C@@H]2C[C@](C)(C=O)CC[C@@H]2Br)C[C@@H]1Br	0.7
C[C@H]1C[C@H](OC(=O)[C@H]2C[C@@](C)(C=O)CC[C@H]2Br)C[C@H]1Br	1.9

C15H21NO2S2 (±0.3 kcal/mol):

isomer	enthalpy above the lowest of these (kcal/mol)
CS(=O)(=O)c1cccc2c1NCC[C@H]2C[C@@H]1CCCS1	0.0
CS(=O)(=O)c1cccc2c1NCC[C@H]2C[C@H]1CCCS1	1.6

C5H6BF3O3 (±0.2 kcal/mol):

isomer	enthalpy above the lowest of these (kcal/mol)
O=C(/C=C/C(F)(F)F)CB(O)O	0.0
O=C(/C=C\C(F)(F)F)CB(O)O	5.1

C5H8O5S (±0.5 kcal/mol):

isomer	enthalpy above the lowest of these (kcal/mol)
O=C(O)CCOC(=O)OCS	0.0
CS[C@H](O)C(=O)OCC(=O)O	7.1
CS(=O)(=O)C/C(O)=C/C(=O)O	12.1
CS(=O)(=O)C(=O)CCC(=O)O	17.1
COC(=O)[C@H](O)C(=O)OCS	17.4
CS(=O)(=O)C[C@H](C=O)C(=O)O	18.8
CS(=O)(=O)COC(=O)/C=C\O	29.5
COCC(=O)C(=O)S(C)(=O)=O	61.8

C11H16N2O4S (±0.8 kcal/mol):

isomer	enthalpy above the lowest of these (kcal/mol)
COC(=O)c1cccc(S(=O)(=O)NCN(C)C)c1	0.0
N[C@H](O)c1ccccc1S(=O)(=O)[C@@H]1CCOCN1	7.2
C[C@H]1CC[C@H](S(=O)(=O)[C@H]2CCOc3c[nH]nc32)O1	18.1
CS(=O)(=O)[C@H](Oc1cncnc1)[C@@H]1CCCOC1	19.5